## Bond dissociation enthalpies (computed, gas phase, 298.15 K, machine-learned potential, ±0.5 kcal/mol)

### CC(=O)CC(C)N=[N+]=[N-]

bond	radicals formed	bond dissociation enthalpy (kcal/mol)
C-C	methyl radical ([CH3]) + CC(C[C]=O)N=[N+]=[N-]	85.5
C-C	acetyl radical (C[C]=O) + [CH2]C(C)N=[N+]=[N-]	84.6
C-C	[CH2]C(C)=O + C[CH]N=[N+]=[N-]	75.5
C-C	CC(=O)C[CH]N=[N+]=[N-] + methyl radical ([CH3])	82.8
C-N	C[CH]CC(C)=O + [N]=[N+]=[N-]	73.0
C-H	[CH2]C(=O)CC(C)N=[N+]=[N-] + hydrogen atom ([H])	96.5
C-H	CC(=O)[CH]C(C)N=[N+]=[N-] + hydrogen atom ([H])	93.6
C-H	C[C](CC(C)=O)N=[N+]=[N-] + hydrogen atom ([H])	89.9
C-H	[CH2]C(CC(C)=O)N=[N+]=[N-] + hydrogen atom ([H])	102.9

### CC(=O)CCCN=[N+]=[N-]

bond	radicals formed	bond dissociation enthalpy (kcal/mol)
C-C	methyl radical ([CH3]) + [N-]=[N+]=NCCC[C]=O	85.2
C-C	acetyl radical (C[C]=O) + [CH2]CCN=[N+]=[N-]	85.0
C-C	[CH2]C(C)=O + [CH2]CN=[N+]=[N-]	86.0
C-C	[CH2]CC(C)=O + [CH2]N=[N+]=[N-]	82.4
C-N	[CH2]CCC(C)=O + [N]=[N+]=[N-]	73.4
C-H	[CH2]C(=O)CCCN=[N+]=[N-] + hydrogen atom ([H])	96.5
C-H	CC(=O)[CH]CCN=[N+]=[N-] + hydrogen atom ([H])	93.0
C-H	CC(=O)C[CH]CN=[N+]=[N-] + hydrogen atom ([H])	100.5
C-H	CC(=O)CC[CH]N=[N+]=[N-] + hydrogen atom ([H])	91.3